Computed geometry and vibrations (isolated molecules, Å, at the energy minimum)

c1ccc(C[C@@H]2CCN2)cc1, C10H13N:

Frequencies (harmonic, cm-1): 37, 66, 88, 161, 226, 304, 337, 411, 440, 505, 585, 629, 656, 711, 761, 775, 822, 834, 859, 895, 928, 958, 979, 987, 1004, 1018, 1023, 1030, 1050, 1095, 1113, 1131, 1141, 1172, 1199, 1212, 1217, 1232, 1258, 1283, 1310, 1333, 1358, 1364, 1376, 1401, 1481, 1488, 1490, 1530, 1532, 1631, 1654, 2989, 3020, 3037, 3079, 3092, 3099, 3147, 3166, 3178, 3188, 3196, 3206, 3528
Zero-point energy: 5.704 eV
Entropy at 298.15 K (vibrations below 60 cm^-1 counted as 60): 406.7 J/(mol K)
Rotational constants (GHz): 2.892, 0.602, 0.550

24
c1ccc(C[C@@H]2CCN2)cc1 C10H13N
C -2.0452 -2.7981 0.7567
C -1.4124 -2.0195 1.7198
C -0.3489 -1.1965 1.3660
C 0.1000 -1.1406 0.0455
C 1.2087 -0.2030 -0.3430
C 0.6749 1.1838 -0.6449
C 1.6604 2.3477 -0.8581
C 0.6827 3.1802 -0.0114
N 0.1319 1.9138 0.5262
C -0.5435 -1.9246 -0.9122
C -1.6075 -2.7486 -0.5622
H -2.8690 -3.4413 1.0322
H -1.7449 -2.0550 2.7480
H 0.1385 -0.5845 2.1128
H 1.9331 -0.1184 0.4683
H 1.7300 -0.5826 -1.2248
H -0.0440 1.1313 -1.4719
H 1.8513 2.6686 -1.8776
H 2.6000 2.1714 -0.3381
H 1.0965 3.8479 0.7413
H -0.0222 3.7319 -0.6392
H -0.8744 1.8817 0.6233
H -0.2044 -1.8924 -1.9402
H -2.0914 -3.3533 -1.3166

OB(O)[C@@H]1CC[C@H](c2ccco2)C1, C9H13BO3:

Frequencies (harmonic, cm-1): 46, 73, 85, 108, 158, 182, 232, 278, 318, 368, 401, 476, 550, 585, 605, 654, 687, 700, 706, 720, 741, 766, 817, 870, 878, 889, 899, 928, 952, 953, 979, 1022, 1031, 1039, 1059, 1095, 1103, 1109, 1127, 1165, 1182, 1203, 1238, 1257, 1265, 1281, 1303, 1322, 1327, 1339, 1370, 1406, 1418, 1434, 1502, 1506, 1518, 1560, 1650, 3030, 3049, 3052, 3066, 3068, 3096, 3098, 3110, 3259, 3270, 3295, 3777, 3849
Zero-point energy: 5.917 eV
Entropy at 298.15 K (vibrations below 60 cm^-1 counted as 60): 445.2 J/(mol K)
Rotational constants (GHz): 1.577, 0.543, 0.449

26
OB(O)[C@@H]1CC[C@H](c2ccco2)C1 C9H13BO3
O -1.8784 -0.6948 -1.3819
B -1.1832 0.1569 -2.1878
O -1.5000 0.1598 -3.5167
C -0.0169 1.1193 -1.7218
C 1.3517 0.4214 -1.8765
C 1.4569 -0.4175 -0.6076
C 0.9211 0.5136 0.5011
C 0.2795 -0.2077 1.6266
C 0.5502 -0.3360 2.9486
C -0.4742 -1.1740 3.5040
C -1.2955 -1.4943 2.4803
O -0.8548 -0.9164 1.3230
C -0.0357 1.5052 -0.2287
H -1.6024 -0.7046 -0.4595
H -2.1892 -0.4801 -3.7097
H -0.0583 2.0071 -2.3547
H 2.1482 1.1697 -1.8914
H 1.4352 -0.1692 -2.7883
H 2.4662 -0.7645 -0.3924
H 0.8160 -1.2975 -0.6914
H 1.7556 1.0699 0.9281
H 1.3790 0.1143 3.4654
H -0.5810 -1.4906 4.5259
H -2.1862 -2.0883 2.3989
H 0.3337 2.5213 -0.0947
H -1.0373 1.4768 0.2012

C#CC[C@@H]1[C@@H](B(O)O)[C@@](/N=C/c2nnns2)(SCCCl)[C@H]1F, C11H13BClFN4O2S2:

Frequencies (harmonic, cm-1): 23, 28, 32, 40, 46, 50, 51, 70, 91, 97, 109, 109, 130, 155, 187, 209, 218, 252, 265, 273, 306, 326, 334, 337, 385, 403, 435, 443, 485, 536, 565, 577, 591, 615, 641, 650, 656, 657, 665, 670, 680, 695, 705, 726, 785, 843, 878, 879, 938, 950, 952, 962, 973, 1022, 1033, 1045, 1052, 1057, 1070, 1099, 1134, 1140, 1158, 1165, 1185, 1212, 1226, 1233, 1254, 1280, 1292, 1300, 1316, 1330, 1336, 1339, 1376, 1398, 1424, 1432, 1454, 1478, 1485, 1489, 1686, 2178, 3013, 3036, 3059, 3074, 3082, 3086, 3089, 3097, 3142, 3152, 3464, 3789, 3846
Zero-point energy: 6.713 eV
Entropy at 298.15 K (vibrations below 60 cm^-1 counted as 60): 680.2 J/(mol K)
Rotational constants (GHz): 0.298, 0.141, 0.130

35
C#CC[C@@H]1[C@@H](B(O)O)[C@@](/N=C/c2nnns2)(SCCCl)[C@H]1F C11H13BClFN4O2S2
C 1.2982 1.1515 -5.1557
C 0.4762 1.2507 -4.2803
C -0.4965 1.3395 -3.1934
C -0.2628 0.2816 -2.1297
C -1.1229 0.3668 -0.8326
B -2.5308 -0.3485 -0.7889
O -3.4146 0.0352 -1.7504
O -2.9252 -1.2661 0.1330
C 0.1393 -0.0823 -0.0350
N 0.5013 0.5126 1.2271
C -0.4201 1.0266 1.9361
C -0.0897 1.5975 3.2374
N -0.9868 2.1814 3.9961
N -0.4327 2.6272 5.1488
N 0.8215 2.4043 5.2815
S 1.4457 1.5942 3.9551
S 0.1338 -1.8870 0.1371
C 1.7837 -2.2015 0.8225
C 1.7243 -3.0478 2.0757
Cl 1.0157 -2.1633 3.4535
C 0.9736 0.3880 -1.2385
F 2.0799 -0.3494 -1.5686
H 2.0185 1.0672 -5.9307
H -0.4408 2.3312 -2.7378
H -1.5072 1.2291 -3.5892
H -0.3121 -0.7191 -2.5582
H -1.2796 1.4307 -0.6165
H -4.2510 -0.4309 -1.6765
H -2.2206 -1.5687 0.7142
H -1.4730 1.0713 1.6546
H 2.3664 -2.7243 0.0655
H 2.2546 -1.2439 1.0267
H 2.7273 -3.3383 2.3767
H 1.1217 -3.9407 1.9331
H 1.2847 1.4254 -1.0928

C#CC[C@@H]1[C@@H](F)[C@@](/N=C/c2nnns2)(SCCCl)[C@@H]1B(O)O, C11H13BClFN4O2S2:

Frequencies (harmonic, cm-1): 25, 27, 31, 38, 42, 45, 63, 75, 95, 104, 115, 135, 158, 166, 183, 206, 218, 235, 251, 261, 302, 320, 335, 342, 345, 372, 432, 456, 501, 512, 535, 573, 588, 618, 627, 646, 654, 656, 666, 670, 720, 732, 746, 754, 768, 781, 790, 874, 936, 946, 952, 988, 995, 1007, 1029, 1035, 1041, 1055, 1074, 1079, 1082, 1125, 1150, 1168, 1191, 1218, 1228, 1246, 1257, 1272, 1292, 1298, 1310, 1321, 1331, 1333, 1381, 1399, 1424, 1442, 1474, 1481, 1486, 1495, 1692, 2174, 3057, 3066, 3074, 3084, 3099, 3101, 3103, 3116, 3138, 3181, 3462, 3845, 3895
Zero-point energy: 6.721 eV
Entropy at 298.15 K (vibrations below 60 cm^-1 counted as 60): 678.5 J/(mol K)
Rotational constants (GHz): 0.207, 0.179, 0.107

35
C#CC[C@@H]1[C@@H](F)[C@@](/N=C/c2nnns2)(SCCCl)[C@@H]1B(O)O C11H13BClFN4O2S2
C 0.4184 3.9546 3.2608
C -0.3251 3.4667 2.4468
C -1.1747 2.8260 1.4447
C -0.3443 1.9590 0.5121
C -1.0409 0.9373 -0.3725
F -1.4165 1.3330 -1.6351
C 0.1685 -0.0134 -0.2454
N -0.2084 -1.3863 -0.0085
C 0.4723 -2.3510 -0.4772
C 0.0703 -3.7165 -0.1518
N 0.7338 -4.7669 -0.5711
N 0.1624 -5.9128 -0.1257
N -0.8839 -5.7645 0.5967
S -1.2670 -4.1459 0.7990
S 1.4923 0.3059 -1.4346
C 0.7489 -0.2462 -3.0031
C 0.6417 0.9183 -3.9625
Cl -0.0175 0.3499 -5.5238
C 0.5107 0.7816 1.0709
B -0.0007 0.0027 2.3539
O -1.3105 0.0676 2.7127
O 0.8307 -0.7673 3.1129
H 1.0558 4.4011 3.9827
H -1.9255 2.2210 1.9500
H -1.6950 3.5885 0.8631
H 0.2986 2.5817 -0.1091
H -1.9020 0.4832 0.1177
H 1.3586 -2.2335 -1.1002
H -0.2357 -0.6603 -2.7994
H 1.3752 -1.0303 -3.4248
H -0.0309 1.6776 -3.5811
H 1.6142 1.3551 -4.1703
H 1.5746 1.0076 1.1556
H -1.4919 -0.4671 3.4897
H 1.7436 -0.7562 2.8266

C#CC[C@@H]1[C@@H](F)[C@@](/N=C\c2nnns2)(SCCCl)[C@@H]1B(O)O, C11H13BClFN4O2S2:

Frequencies (harmonic, cm-1): 23, 36, 38, 56, 62, 70, 80, 87, 103, 108, 119, 126, 165, 179, 198, 217, 226, 229, 245, 272, 307, 330, 342, 360, 398, 408, 464, 493, 509, 526, 548, 583, 615, 620, 642, 646, 651, 658, 668, 675, 690, 716, 742, 770, 773, 847, 857, 878, 898, 943, 947, 950, 973, 998, 1034, 1046, 1049, 1056, 1075, 1076, 1121, 1136, 1160, 1169, 1177, 1197, 1223, 1224, 1226, 1278, 1288, 1300, 1314, 1334, 1335, 1385, 1398, 1406, 1430, 1443, 1449, 1455, 1484, 1486, 1674, 2174, 3056, 3079, 3080, 3081, 3088, 3094, 3119, 3125, 3139, 3147, 3463, 3680, 3843
Zero-point energy: 6.736 eV
Entropy at 298.15 K (vibrations below 60 cm^-1 counted as 60): 663.8 J/(mol K)
Rotational constants (GHz): 0.342, 0.176, 0.139

35
C#CC[C@@H]1[C@@H](F)[C@@](/N=C\c2nnns2)(SCCCl)[C@@H]1B(O)O C11H13BClFN4O2S2
C -3.4175 1.5778 3.2530
C -3.0922 1.8566 2.1260
C -2.6506 2.1430 0.7626
C -1.2494 1.6036 0.5217
C -0.7372 1.4744 -0.9018
F -0.0980 2.5642 -1.4504
C 0.1016 0.2477 -0.4959
N 0.1341 -0.7942 -1.5058
C 0.6822 -1.9243 -1.3140
C 1.3956 -2.4123 -0.1037
N 0.8559 -2.5239 1.0897
N 1.7339 -3.0360 1.9860
N 2.8885 -3.3224 1.5289
S 2.9909 -2.9784 -0.1100
S 1.7197 0.6862 0.1903
C 2.5849 1.3015 -1.2859
C 3.6061 0.3403 -1.8498
Cl 4.9194 0.0221 -0.6840
C -0.9236 0.0916 0.6954
B -2.0636 -0.9716 0.3809
O -1.9640 -2.2635 0.7769
O -3.1570 -0.5937 -0.3422
H -3.7175 1.3436 4.2439
H -3.3523 1.6952 0.0616
H -2.6526 3.2216 0.5972
H -0.5246 2.1743 1.1022
H -1.5173 1.1517 -1.5925
H 0.6473 -2.6338 -2.1364
H 3.0691 2.2337 -1.0015
H 1.8423 1.5313 -2.0463
H 4.0743 0.7597 -2.7368
H 3.1617 -0.6190 -2.1018
H -0.4313 -0.1594 1.6344
H -1.1090 -2.4510 1.1897
H -3.7498 -1.3364 -0.4816